# Conformers (calculated, gas phase, atoms numbered as in the SMILES, hydrogens last, ±0.1 kcal/mol)

## O=C1OC[C@H](c2ccc(Cl)cc2)[C@@H]1[C@H]1CO1

conformer: shape | energy above the lowest (kcal/mol)
1: C4-C5-C6-C7 135°; C5-C13-C14-C15 -141° | 0.00
2: C4-C5-C6-C7 146°; C5-C13-C14-C15 79° | 2.59
3: C4-C5-C6-C7 141°; C5-C13-C14-C15 -151° | 2.60
4: C4-C5-C6-C7 -42°; C5-C13-C14-C15 90° | 4.34

## O=C1OC[C@H](c2ccc(Cl)cc2)[C@@H]1[C@@H]1CO1

1: C4-C5-C6-C7 -31°; C5-C13-C14-C15 143° | 0.00
2: C4-C5-C6-C7 21°; C5-C13-C14-C15 171° | 2.35
3: C4-C5-C6-C7 -44°; C5-C13-C14-C15 -113° | 3.14
4: C4-C5-C6-C7 162°; C5-C13-C14-C15 47° | 3.21
5: C4-C5-C6-C7 180°; C5-C13-C14-C15 -98° | 4.45

## O=C1OC[C@H](c2ccc(Cl)cc2)[C@H]1Cl

conformer: shape; energy above the lowest (kcal/mol)
1: C4-C5-C6-C7 149°; 0.00
2: C4-C5-C6-C7 125°; 0.38

## O=C1OC[C@H](c2ccc(Cl)cc2)[C@@H]1Cl

1: C4-C5-C6-C7 10°; 0.00
2: C4-C5-C6-C7 -35°; 0.15

## O=C1OC[C@H](c2ccc(F)cc2)[C@H]1Cl

1: C4-C5-C6-C7 149°; 0.00
2: C4-C5-C6-C7 -55°; 0.38
3: C4-C5-C6-C7 -118°; 1.06

## O=C1OC[C@H](c2ccc(F)cc2)[C@@H]1Cl

1: C4-C5-C6-C7 -171°; 0.00
2: C4-C5-C6-C7 146°; 0.13